Enthalpies of isomers, calculated (isolated molecules, 298.15 K)

C10H9FO (±0.5 kcal/mol):

isomer: relative enthalpy (kcal/mol)
- O=C(c1ccc(F)cc1)C1CC1: 0.0
- O=C[C@H]1C[C@@H]1c1ccc(F)cc1: 5.8
- OC1=C[C@H](c2ccc(F)cc2)C1: 13.8
- C=C(c1ccc(F)cc1)[C@H]1CO1: 22.2

C18H27NO3S2 (±0.3 kcal/mol):

- O=S(=O)(NC1CCCC1)[C@H]1CC[C@@H](CO)[C@@H]1CSc1ccccc1: 0.0
- O=S(=O)(NC1CCCC1)[C@H]1CC[C@H](CO)[C@@H]1CSc1ccccc1: 0.7
- O=S(=O)(NC1CCCC1)[C@H]1CC[C@H](CO)[C@H]1CSc1ccccc1: 3.8
- O=S(=O)(NC1CCCC1)[C@H]1CC[C@@H](CO)[C@H]1CSc1ccccc1: 5.4

C11H13F3O3S (±0.3 kcal/mol):

- C[S@](=O)[C@@H](O)[C@H](O)Cc1ccc(C(F)(F)F)cc1: 0.0
- C[S@](=O)[C@@H](O)[C@@H](O)Cc1ccc(C(F)(F)F)cc1: 1.1
- C[S@](=O)[C@H](O)[C@@H](O)Cc1ccc(C(F)(F)F)cc1: 1.2
- C[S@](=O)[C@H](O)[C@H](O)Cc1ccc(C(F)(F)F)cc1: 2.2

C6H12OS (±0.18 kcal/mol):

- CCC/C=C/[S@](C)=O: 0.0
- CCC/C=C\[S@](C)=O: 2.3

C12H14BNO2 (±0.7 kcal/mol):

- Nc1ccc([C@@H]2C=C[C@H](B(O)O)C=C2)cc1: 0.0
- Nc1ccc(/C=C/C=C/C=C/B(O)O)cc1: 7.3
- OB(O)c1ccc(C#CC2CCCC2)nc1: 22.1

C14H24FNO2 (±0.8 kcal/mol):

- CCO[C@H]1CC[C@@]2(F)C[C@](C)(NC(C)=O)CC[C@H]12: 0.0
- CCO[C@]12CC[C@](F)(C(C)C)[C@H]3C[C@@H](N)O[C@@]31C2: 43.2

C9H17NO4S2 (±0.3 kcal/mol):

- CS(=O)(=O)[C@@H]1CC[C@@H](/C(=N\O)SCO)CC1: 0.0
- CS(=O)(=O)[C@@H]1CC[C@@H](/C(=N/O)SCO)CC1: 1.2
- CS(=O)(=O)[C@@H]1CC[C@H](/C(=N/O)SCO)CC1: 3.0

C9H11FOSi (±0.2 kcal/mol):

- O/C(=C\[SiH3])Cc1ccc(F)cc1: 0.0
- O/C(=C/[SiH3])Cc1ccc(F)cc1: 1.4